**Bond strengths of CN(C)c1cc(C(=O)O)cc(F)n1 (calculated, gas phase, 298.15 K, ±2 kJ/mol)**

{"bond": "C-N", "radicals_formed": "[CH3] (methyl radical) + C[N]c1cc(C(=O)O)cc(F)n1", "bond_dissociation_enthalpy_kj_per_mol": 315}
{"bond": "C-N", "radicals_formed": "C[N]C + O=C(O)c1c[c]nc(F)c1", "bond_dissociation_enthalpy_kj_per_mol": 417}
{"bond": "C-C", "radicals_formed": "CN(C)c1c[c]cc(F)n1 + O=[C]O", "bond_dissociation_enthalpy_kj_per_mol": 440}
{"bond": "C-O", "radicals_formed": "CN(C)c1cc([C]=O)cc(F)n1 + [OH] (hydroxyl radical)", "bond_dissociation_enthalpy_kj_per_mol": 461}
{"bond": "C-F", "radicals_formed": "CN(C)c1cc(C(=O)O)c[c]n1 + [F] (fluorine atom)", "bond_dissociation_enthalpy_kj_per_mol": 529}
{"bond": "C-H", "radicals_formed": "[CH2]N(C)c1cc(C(=O)O)cc(F)n1 + [H] (hydrogen atom)", "bond_dissociation_enthalpy_kj_per_mol": 382}
{"bond": "C-H", "radicals_formed": "CN(C)c1[c]c(C(=O)O)cc(F)n1 + [H] (hydrogen atom)", "bond_dissociation_enthalpy_kj_per_mol": 478}
{"bond": "O-H", "radicals_formed": "CN(C)c1cc(C([O])=O)cc(F)n1 + [H] (hydrogen atom)", "bond_dissociation_enthalpy_kj_per_mol": 461}
{"bond": "C-H", "radicals_formed": "CN(C)c1cc(C(=O)O)[c]c(F)n1 + [H] (hydrogen atom)", "bond_dissociation_enthalpy_kj_per_mol": 492}